Enthalpies of isomers (computed, gas phase, 298.15 K):

C10H12O2S (±2 kJ/mol):

isomer: relative enthalpy (kJ/mol)
- CSC[C@H](C(=O)O)c1ccccc1: 0.0
- CC#C[C@](O)(Cc1cccs1)OC: 257.5

C12H17NS (±1 kJ/mol):

- S[C@H]1CCC[C@@H](Cc2ccccc2)N1: 0.0
- S[C@H]1CCC[C@H](Cc2ccccc2)N1: 17.6